Bonds broken and formed (computed, gas phase, 298.15 K, bond dissociation enthalpies in kcal/mol, from a machine-learned potential, ±0.6 kcal/mol):

ON=C(Br)CS + O (water) → OO (hydrogen peroxide) + N=C(Br)CS
Broken: O-N in ON=C(Br)CS 61.5, O-H in O (water) 118.6
Formed: O-O in OO (hydrogen peroxide) 50.1, N-H in N=C(Br)CS 94.2
ΔH = 180.1 - 144.3 = 35.8 kcal/mol

O=C(O)C(Cl)(OCCO)S(=O)(=O)c1nc(Cl)ns1 + N (ammonia) → NS(=O)(=O)c1nc(Cl)ns1 + O=C(O)C(Cl)OCCO
Broken: S-C in O=C(O)C(Cl)(OCCO)S(=O)(=O)c1nc(Cl)ns1 51.2, N-H in N (ammonia) 107.2
Formed: S-N in NS(=O)(=O)c1nc(Cl)ns1 80.7, C-H in O=C(O)C(Cl)OCCO 86.1
ΔH = 158.4 - 166.8 = -8.4 kcal/mol

COc1ccc(CC(CO)CO)cc1 + [H][H] (hydrogen) → CC(CO)CO + COc1ccccc1 (anisole)
Broken: C-C in COc1ccc(CC(CO)CO)cc1 104.3, H-H in [H][H] (hydrogen) 104.1
Formed: C-H in CC(CO)CO 101.8, C-H in COc1ccccc1 (anisole) 113.7
ΔH = 208.4 - 215.5 = -7.1 kcal/mol

Cc1c[nH]c(Cc2ccccc2)n1 + CCl (chloromethane) → C (methane) + Cc1c[nH]c(Cc2cccc(Cl)c2)n1
Broken: H-C in Cc1c[nH]c(Cc2ccccc2)n1 112.6, C-Cl in CCl (chloromethane) 83.6
Formed: H-C in C (methane) 104.7, C-Cl in Cc1c[nH]c(Cc2cccc(Cl)c2)n1 96.7
ΔH = 196.2 - 201.4 = -5.2 kcal/mol